Calculated heats of reaction (isolated molecules, 298.15 K, ±0.4 to 1 kcal/mol):

reaction: heat of reaction (kcal/mol); Gibbs energy of reaction (kcal/mol)
CC(CO)C(C)(C)C + ClCl = CC(C)(C)C(C)(Cl)CO + Cl: -33.5; -32.2
Fc1ccc(-c2ccnc(-c3cccs3)n2)cc1 + ClCl = Fc1ccc(-c2ccnc(-c3sccc3Cl)n2)cc1 + Cl: -25.4; -24.5
CSCC=O + C = C=O + CCSC: 11.0; 9.7
Nc1cccc(NCC=O)c1 + C = C=O + CCNc1cccc(N)c1: 10.7; 9.3
CC(=O)Nc1ccc(Br)c(S)c1 + O[N+](=O)[O-] = CC(=O)Nc1ccc(Br)c(S)c1[N+](=O)[O-] + O: -25.0; -22.8
CC(=O)NCNC(=O)OCC1CC1 + O = CC(=O)NCNC(=O)O + OCC1CC1: 3.9; 1.9